## Isomers (computed, gas phase, 298.15 K)

### C8H19NOSSi (±0.5 kcal/mol)

isomer	relative enthalpy (kcal/mol)
CO/C(C[Si](C)(C)C)=N/CSC	4.7
CN(/C=C/[Si](C)(C)C)C[S@](C)=O	28.7
C[Si](C)(C)CO[C@H]1CNCSC1	12.3
C[Si](C)(C)ON[C@H]1CCCSC1	0.0

### C3H3N3O3 (±0.19 kcal/mol)

isomer	relative enthalpy (kcal/mol)
N#CC/C(=N/O)[N+](=O)[O-]	1.9
N#CC/C(=N\O)[N+](=O)[O-]	0.0

### C6H9F3O3 (±0.5 kcal/mol)

isomer	relative enthalpy (kcal/mol)
O=C(CC(F)(F)F)[C@H](O)CCO	8.7
CO[C@](O)(CC(F)(F)F)[C@H]1CO1	37.1
O=C(CCCO)[C@H](O)C(F)(F)F	10.9
CCC(=O)C[C@H](O)OC(F)(F)F	0.0

### C7H9NO2Si (±0.2 kcal/mol)

isomer	relative enthalpy (kcal/mol)
O=C1N[C@H](c2ccco2)[C@H]1[SiH3]	0.0
O=C1N[C@H](c2ccco2)[C@@H]1[SiH3]	0.0

### C7H11N5O3S (±0.3 kcal/mol)

isomer	relative enthalpy (kcal/mol)
Cc1nnnc2c1O[C@](N)(S(C)(=O)=O)[C@@H]2N	0.7
Cc1nnnc2c1O[C@](N)(S(C)(=O)=O)[C@H]2N	0.0

### C13H22N4O2 (±0.3 kcal/mol)

isomer	relative enthalpy (kcal/mol)
CC(C)c1cnc([C@](C)([C@@H]2CCCCN2)[N+](=O)[O-])[nH]1	0.0
CC(C)c1cnc([C@](C)([C@H]2CCCCN2)[N+](=O)[O-])[nH]1	1.6